Calculated forces (±0.2 kcal/mol/Å), one bond to hydrogen stretched or pressed. Atoms in the order of the SMILES, hydrogens last

molecule                     bond    relaxed length (Å)  length (Å)  force on H, away from its neighbour (kcal/mol/Å)  energy above the relaxed shape (kcal/mol)
COCC/C=C\c1ccc(C#N)cc1       C1–H15  1.093               1.203       -58.6                                             3.6
Nc1ccc(C[C@H](C=O)B(O)O)cc1  N1–H16  1.006               0.885       189.0                                             10.0